Calculated conformers of CC(=O)N[C@H]1C[C@H](Cl)[C@@](Cl)(CO)N1 (isolated molecules, atoms numbered as in the SMILES, hydrogens last, ±0.004 eV)

conformer,shape,ΔE (eV)
1,C1-C2-N4-C5 176°; C2-N4-C5-C6 176°; C7-C9-C11-O12 57°; C9-C11-O12-H24 53°,0.000
2,C1-C2-N4-C5 179°; C2-N4-C5-C6 78°; C7-C9-C11-O12 175°; C9-C11-O12-H24 67°,0.031
3,C1-C2-N4-C5 -174°; C2-N4-C5-C6 -58°; C7-C9-C11-O12 54°; C9-C11-O12-H24 40°,0.032
4,C1-C2-N4-C5 178°; C2-N4-C5-C6 78°; C7-C9-C11-O12 -65°; C9-C11-O12-H24 -53°,0.121
5,C1-C2-N4-C5 -178°; C2-N4-C5-C6 -61°; C7-C9-C11-O12 78°; C9-C11-O12-H24 -47°; hydrogen bond O12-H···O3 1.99 Å,0.149